Relaxed molecules: computed positions (Å); atoms in the order of the SMILES, hydrogens last

19
C4H9NO4Si
O -2.039 1.355 1.959
C -1.072 0.774 2.372
O -0.830 0.576 3.681
C -0.009 0.144 1.513
N -0.098 0.661 0.164
C 0.656 -0.105 -0.808
Si 0.670 0.925 -2.404
C 0.142 -1.503 -1.029
O -0.957 -1.891 -0.728
O 1.054 -2.285 -1.642
H -1.573 0.966 4.156
H -0.164 -0.942 1.581
H 0.969 0.364 1.940
H -1.074 0.715 -0.101
H 1.700 -0.177 -0.491
H 1.477 2.129 -2.155
H -0.725 1.291 -2.703
H 1.238 0.148 -3.521
H 0.631 -3.142 -1.785

Bonds of each atom but hydrogen, with their lengths:
O1: C2 1.201
C2: O1 1.201, O3 1.346, C4 1.505
O3: C2 1.346, H11 0.964
C4: C2 1.505, N5 1.447, H12 1.099, H13 1.090
N5: C4 1.447, C6 1.449, H14 1.013
C6: N5 1.449, Si7 1.900, C8 1.506, H15 1.093
Si7: C6 1.900, H16 1.471, H17 1.473, H18 1.474
C8: C6 1.506, O9 1.204, O10 1.349
O9: C8 1.204
O10: C8 1.349, H19 0.966

Double bonds: O1=C2, C8=O9

C6 [C@H]: H15, Si7, C8 anticlockwise seen from N5

SMILES: O=C(O)CN[C@H]([SiH3])C(=O)O


18
C5H5F6NO
O 1.582 -0.034 2.258
C 1.484 0.349 1.118
N 0.425 0.067 0.293
C -0.661 -0.731 0.810
C -0.573 -2.171 0.355
F -1.575 -2.881 0.877
F -0.665 -2.271 -0.982
F 0.573 -2.742 0.713
C 0.365 0.636 -1.028
C -0.380 1.956 -1.065
F 0.193 2.864 -0.273
F -1.650 1.823 -0.666
F -0.392 2.442 -2.307
H 2.244 0.968 0.622
H -1.624 -0.335 0.495
H -0.600 -0.722 1.895
H -0.118 -0.047 -1.722
H 1.374 0.829 -1.391

Bonds of each atom but hydrogen, with their lengths:
O1: C2 1.207
C2: O1 1.207, N3 1.372, H14 1.099
N3: C2 1.372, C4 1.443, C9 1.440
C4: N3 1.443, C5 1.513, H15 1.088, H16 1.087
C5: C4 1.513, F6 1.334, F7 1.344, F8 1.329
F6: C5 1.334
F7: C5 1.344
F8: C5 1.329
C9: N3 1.440, C10 1.516, H17 1.087, H18 1.090
C10: C9 1.516, F11 1.334, F12 1.338, F13 1.334
F11: C10 1.334
F12: C10 1.338
F13: C10 1.334

Double bond: O1=C2

SMILES: O=CN(CC(F)(F)F)CC(F)(F)F


19
C6H7NO4S
C 1.399 2.767 2.168
C 1.003 1.957 1.178
C -0.028 0.966 1.395
C -0.469 0.102 0.472
C 0.044 -0.033 -0.919
O 0.170 0.873 -1.697
S 0.788 -1.685 -1.314
C -0.344 -2.046 -2.665
O 0.517 -2.602 -0.188
N -1.558 -0.809 0.798
O -2.135 -1.287 -0.174
O -1.856 -0.997 1.961
H 2.170 3.505 2.012
H 0.955 2.706 3.152
H 1.446 2.034 0.194
H -0.479 0.899 2.378
H 0.014 -2.960 -3.131
H -1.342 -2.176 -2.256
H -0.298 -1.216 -3.369

Bonds of each atom but hydrogen, with their lengths:
C1: C2 1.339, H13 1.079, H14 1.081
C2: C1 1.339, C3 1.446, H15 1.082
C3: C2 1.446, C4 1.339, H16 1.084
C4: C3 1.339, C5 1.489, N10 1.457
C5: C4 1.489, O6 1.201, S7 1.854
O6: C5 1.201
S7: C5 1.854, C8 1.799, O9 1.477
C8: S7 1.799, H17 1.087, H18 1.086, H19 1.089
O9: S7 1.477
N10: C4 1.457, O11 1.227, O12 1.215
O11: N10 1.227
O12: N10 1.215

Double bonds: C1=C2, C3=C4, C5=O6, S7=O9, N10=O11

C3=C4 E: C2 and N10 on opposite sides

SMILES: C=C/C=C(\C(=O)[S@](C)=O)[N+](=O)[O-]


16
C3H11NSi
C 0.256 -0.013 -2.307
Si -0.795 0.370 -0.822
N -0.062 -0.234 0.609
C 1.322 0.071 0.917
C -0.858 -0.434 1.805
H 0.429 -1.084 -2.401
H -0.246 0.334 -3.212
H 1.222 0.488 -2.259
H -2.119 -0.281 -0.909
H -1.028 1.841 -0.801
H 1.427 1.000 1.490
H 1.760 -0.736 1.509
H 1.905 0.166 0.003
H -1.880 -0.697 1.536
H -0.889 0.458 2.442
H -0.443 -1.252 2.398

Bonds of each atom but hydrogen, with their lengths:
C1: Si2 1.859, H6 1.089, H7 1.092, H8 1.089
Si2: C1 1.859, N3 1.718, H9 1.478, H10 1.489
N3: Si2 1.718, C4 1.450, C5 1.451
C4: N3 1.450, H11 1.097, H12 1.093, H13 1.088
C5: N3 1.451, H14 1.089, H15 1.097, H16 1.092

SMILES: C[SiH2]N(C)C


28
C12H12ClNO2
N -3.542 -0.769 -5.427
C -2.993 -0.787 -4.408
C -2.312 -0.808 -3.145
C -0.923 -0.939 -3.105
C -0.275 -0.961 -1.880
C -0.995 -0.854 -0.689
C -0.260 -0.841 0.624
O -1.179 -1.095 1.667
C 0.431 0.504 0.832
C 1.216 0.565 2.115
O 1.216 -0.341 2.923
C 2.035 1.815 2.380
C 3.497 1.459 2.551
Cl 4.159 0.808 1.020
C -2.381 -0.729 -0.738
C -3.040 -0.705 -1.959
H -0.366 -1.028 -4.025
H 0.801 -1.074 -1.849
H 0.507 -1.621 0.602
H -0.648 -1.166 2.467
H 1.119 0.728 0.011
H -0.313 1.307 0.843
H 1.673 2.250 3.314
H 1.909 2.546 1.583
H 4.095 2.327 2.806
H 3.620 0.685 3.301
H -2.937 -0.663 0.184
H -4.116 -0.612 -2.002

Bonds of each atom but hydrogen, with their lengths:
N1: C2 1.158
C2: N1 1.158, C3 1.435
C3: C2 1.435, C4 1.396, C16 1.395
C4: C3 1.396, C5 1.386, H17 1.079
C5: C4 1.386, C6 1.396, H18 1.082
C6: C5 1.396, C7 1.505, C15 1.392
C7: C6 1.505, O8 1.413, C9 1.526, H19 1.094
O8: C7 1.413, H20 0.963
C9: C7 1.526, C10 1.505, H21 1.094, H22 1.095
C10: C9 1.505, O11 1.214, C12 1.518
O11: C10 1.214
C12: C10 1.518, C13 1.514, H23 1.092, H24 1.089
C13: C12 1.514, Cl14 1.791, H25 1.084, H26 1.085
Cl14: C13 1.791
C15: C6 1.392, C16 1.388, H27 1.079
C16: C3 1.395, C15 1.388, H28 1.081

Double bond: C10=O11
Triple bond: N1#C2
Aromatic bonds: C3:C4, C3:C16, C4:C5, C5:C6, C6:C15, C15:C16

C7 [C@H]: H19, O8, C9 anticlockwise seen from C6

SMILES: N#Cc1ccc([C@H](O)CC(=O)CCCl)cc1


25
C9H14O2
C 3.361 0.137 -2.107
C 2.138 0.626 -1.912
C 1.779 1.595 -0.824
C 0.753 1.027 0.115
C -0.444 1.596 0.267
O -1.465 1.205 1.078
C -1.250 0.038 1.869
C -1.307 -1.227 1.055
C -0.551 -2.283 1.350
C -2.289 -1.224 -0.083
O -3.557 -0.707 0.291
H 4.189 0.432 -1.474
H 3.570 -0.565 -2.901
H 1.325 0.307 -2.556
H 2.685 1.861 -0.276
H 1.387 2.515 -1.265
H 1.013 0.118 0.640
H -0.720 2.492 -0.274
H -2.070 0.046 2.583
H -0.307 0.118 2.414
H 0.190 -2.247 2.139
H -0.656 -3.214 0.811
H -2.453 -2.242 -0.430
H -1.873 -0.646 -0.913
H -3.448 0.241 0.404

Bonds of each atom but hydrogen, with their lengths:
C1: C2 1.331, H12 1.083, H13 1.080
C2: C1 1.331, C3 1.501, H14 1.085
C3: C2 1.501, C4 1.502, H15 1.092, H16 1.093
C4: C3 1.502, C5 1.334, H17 1.081
C5: C4 1.334, O6 1.361, H18 1.082
O6: C5 1.361, C7 1.426
C7: O6 1.426, C8 1.505, H19 1.087, H20 1.092
C8: C7 1.505, C9 1.332, C10 1.503
C9: C8 1.332, H21 1.083, H22 1.081
C10: C8 1.503, O11 1.420, H23 1.088, H24 1.094
O11: C10 1.420, H25 0.961

Double bonds: C1=C2, C4=C5, C8=C9

C4=C5 E: C3 and O6 on opposite sides

SMILES: C=CC/C=C/OCC(=C)CO


20
C6H11NOS
C 1.011 -2.687 -1.156
S 0.708 -0.948 -1.470
O 1.887 -0.218 -0.931
C -0.622 -0.762 -0.262
C -1.282 0.611 -0.326
C -0.355 1.805 -0.100
C 0.488 1.709 1.176
C -0.329 1.389 2.347
N -1.008 1.107 3.239
H 1.232 -2.819 -0.098
H 0.143 -3.272 -1.455
H 1.874 -2.967 -1.756
H -0.176 -0.966 0.715
H -1.355 -1.542 -0.478
H -1.772 0.727 -1.293
H -2.070 0.623 0.430
H -0.967 2.707 -0.064
H 0.340 1.911 -0.932
H 1.250 0.941 1.055
H 1.002 2.652 1.359

Bonds of each atom but hydrogen, with their lengths:
C1: S2 1.793, H10 1.089, H11 1.089, H12 1.088
S2: C1 1.793, O3 1.488, C4 1.806
O3: S2 1.488
C4: S2 1.806, C5 1.525, H13 1.093, H14 1.092
C5: C4 1.525, C6 1.528, H15 1.090, H16 1.092
C6: C5 1.528, C7 1.532, H17 1.091, H18 1.089
C7: C6 1.532, C8 1.463, H19 1.089, H20 1.089
C8: C7 1.463, N9 1.156
N9: C8 1.156

Double bond: S2=O3
Triple bond: C8#N9

SMILES: C[S@](=O)CCCCC#N


16
C7H5NO3
O -1.717 3.258 -0.444
N -0.832 2.656 0.146
O -0.700 2.591 1.355
C 0.162 1.933 -0.717
C 1.499 1.661 -0.160
C 0.684 0.649 -0.215
C 0.298 -0.701 -0.007
C -0.881 -1.344 -0.243
C -0.689 -2.689 0.186
C 0.586 -2.756 0.647
O 1.206 -1.556 0.540
H -0.067 2.153 -1.751
H 2.446 2.094 0.093
H -1.766 -0.901 -0.663
H -1.401 -3.495 0.161
H 1.175 -3.551 1.068

Bonds of each atom but hydrogen, with their lengths:
O1: N2 1.222
N2: O1 1.222, O3 1.218, C4 1.502
O3: N2 1.218
C4: N2 1.502, C5 1.474, C6 1.474, H12 1.082
C5: C4 1.474, C6 1.301, H13 1.072
C6: C4 1.474, C5 1.301, C7 1.419
C7: C6 1.419, C8 1.364, O11 1.362
C8: C7 1.364, C9 1.425, H14 1.075
C9: C8 1.425, C10 1.357, H15 1.076
C10: C9 1.357, O11 1.355, H16 1.075
O11: C7 1.362, C10 1.355

Double bonds: O1=N2, C5=C6
Aromatic bonds: C7:C8, C7:O11, C8:C9, C9:C10, C10:O11

SMILES: O=[N+]([O-])[C@H]1C=C1c1ccco1